Conformers of C=C[C@H](OC(C)=O)S/C=C\CC(=O)O (computed, gas phase, atoms numbered as in the SMILES, hydrogens last, machine-learned potential, ±0.1 kcal/mol)

conformer: shape, energy above the lowest (kcal/mol)
1: C1-C2-C3-O4 5°; C2-C3-O4-C5 155°; C3-O4-C5-C6 173°; C2-C3-S8-C9 56°; C3-S8-C9-C10 122°, 0.00
2: C1-C2-C3-O4 3°; C2-C3-O4-C5 154°; C3-O4-C5-C6 175°; C2-C3-S8-C9 58°; C3-S8-C9-C10 158°, 0.17
3: C1-C2-C3-O4 4°; C2-C3-O4-C5 138°; C3-O4-C5-C6 179°; C2-C3-S8-C9 -165°; C3-S8-C9-C10 -153°, 1.48
4: C1-C2-C3-O4 -115°; C2-C3-O4-C5 92°; C3-O4-C5-C6 -177°; C2-C3-S8-C9 61°; C3-S8-C9-C10 -151°, 1.74
5: C1-C2-C3-O4 -123°; C2-C3-O4-C5 135°; C3-O4-C5-C6 -180°; C2-C3-S8-C9 -170°; C3-S8-C9-C10 -162°, 1.99